Geometry and vibrations (calculated, gas phase, Å, at the energy minimum):

**CN[C@@H]1CC[C@@H]2CCC[C@@]2(CNc2nn[nH]n2)C1, C12H22N6**

40
C12H22N6
C 1.3344 1.4720 -0.4731
H 1.5385 0.3289 -2.9078
C 0.2290 -0.9159 -1.7447
C -0.6934 2.2932 0.3517
C 0.7414 -3.2872 -1.5802
H -0.9418 2.8020 -0.5819
H -4.7712 -2.0943 2.4610
H 0.1597 -3.4587 -2.4972
N 0.3432 -2.0822 -0.8739
H 0.6099 -4.1453 -0.9242
H 1.7940 -3.2446 -1.8581
H 0.4329 -0.9014 1.0462
N -3.8425 -1.8407 2.1736
H 3.2429 0.7565 -1.1879
C 0.4100 3.0733 1.1009
C -0.6789 0.1664 -1.1273
C 1.7551 2.4954 0.5830
C 2.2712 0.3560 -0.8912
H -1.3153 0.8651 2.6490
H -0.5393 -2.2450 -0.4032
H 2.4441 -0.3398 -0.0672
H -1.6213 -0.2907 -0.8165
N -2.0032 -1.9498 1.1847
C -0.0309 0.9543 0.0116
H 2.3974 3.2647 0.1564
H 0.3210 2.9286 2.1786
C -2.0621 -0.8469 1.9766
C 1.6252 -0.3718 -2.0717
H 2.2577 -1.1905 -2.4156
N -3.2283 -0.7463 2.6183
H -0.2394 -1.2112 -2.6983
H -0.9219 0.8776 -1.9229
H 0.3293 4.1441 0.9240
N -1.0490 0.0350 2.1510
H -1.6189 2.2025 0.9202
H 0.9177 0.5355 1.9195
H 2.3200 2.0253 1.3889
H 1.1090 2.0422 -1.3849
C 0.1293 0.1100 1.3002
N -3.1557 -2.5661 1.3324

Frequencies (harmonic, cm-1): 31, 48, 71, 84, 128, 140, 144, 178, 220, 223, 269, 281, 296, 322, 340, 356, 373, 415, 438, 477, 493, 518, 548, 553, 576, 634, 699, 713, 726, 738, 770, 807, 823, 846, 850, 885, 901, 917, 931, 972, 977, 991, 1016, 1017, 1038, 1058, 1076, 1090, 1110, 1118, 1133, 1136, 1142, 1148, 1163, 1176, 1183, 1184, 1202, 1216, 1237, 1250, 1265, 1269, 1294, 1303, 1314, 1327, 1331, 1341, 1355, 1374, 1382, 1385, 1391, 1398, 1406, 1416, 1460, 1472, 1480, 1488, 1495, 1498, 1504, 1508, 1512, 1519, 1526, 1532, 1556, 1648, 2913, 2956, 2967, 3018, 3025, 3035, 3043, 3044, 3056, 3070, 3071, 3077, 3079, 3087, 3088, 3093, 3110, 3120, 3142, 3500, 3644, 3670
Zero-point energy: 222.9 kcal/mol
Entropy at 298.15 K (vibrations below 60 cm^-1 counted as 60): 530.6 J/(mol K)
Rotational constants (GHz): 0.582, 0.358, 0.246

**CN[C@@H]1CC[C@H]2CCC[C@@]2(CNc2nn[nH]n2)C1, C12H22N6**

40
C12H22N6
H -1.7276 -0.9746 1.1410
H -0.7401 -6.3436 -1.4053
C 0.1102 -0.2590 0.2185
H -0.8640 2.4313 0.4209
C 1.5348 1.5487 1.2985
C -0.2958 0.7750 -0.8341
H 1.0987 -1.5978 -1.1538
N -0.4496 3.0778 -1.5499
C -0.0320 -0.9847 2.5528
C -0.8593 -0.3715 1.4043
H -1.3335 0.5998 -1.1393
H -1.2883 4.6470 -0.3566
H 2.0518 -0.3795 2.9490
H 1.9575 2.3010 -0.6859
N -1.0082 -5.3898 -1.5694
C -0.1569 2.2283 -0.4011
H -0.2780 -2.0365 2.6910
H 1.3599 3.5162 0.4380
H -1.2988 -1.4239 -1.8474
N -1.9176 -5.0631 -2.4535
C -1.1126 -3.3519 -1.4735
N -0.9694 -2.0401 -1.1221
H 0.3443 4.9315 -0.9760
C 1.4491 0.0753 0.9067
H -1.3004 2.7437 -1.9845
H 0.4800 -2.3911 0.2904
N -2.0060 -3.7572 -2.4146
C -0.6189 4.4834 -1.2118
H -0.2477 -0.4874 3.4968
H -1.2242 0.6173 1.6822
H 2.5259 1.7467 1.7108
H 1.8991 -1.7919 1.9277
N -0.4531 -4.3644 -0.9204
C 1.2474 2.4767 0.1275
H 0.3297 0.6482 -1.7251
C 0.2552 -1.6286 -0.4529
H 0.8210 1.7520 2.1036
H -1.0233 5.0111 -2.0728
H 2.2860 -0.1521 0.2388
C 1.4550 -0.8225 2.1517

Frequencies (harmonic, cm-1): 18, 39, 60, 70, 77, 105, 127, 168, 191, 210, 228, 236, 286, 297, 332, 338, 352, 388, 422, 472, 496, 513, 523, 584, 613, 646, 715, 719, 743, 768, 775, 802, 823, 835, 860, 887, 908, 915, 941, 981, 999, 1004, 1018, 1028, 1042, 1061, 1065, 1087, 1101, 1114, 1123, 1136, 1157, 1164, 1171, 1174, 1183, 1204, 1219, 1236, 1244, 1254, 1271, 1273, 1288, 1291, 1307, 1320, 1325, 1334, 1339, 1351, 1358, 1382, 1390, 1400, 1407, 1412, 1460, 1466, 1486, 1490, 1496, 1497, 1503, 1508, 1509, 1515, 1526, 1528, 1551, 1622, 2918, 2966, 2987, 2995, 3014, 3025, 3028, 3041, 3053, 3057, 3068, 3071, 3081, 3086, 3089, 3100, 3112, 3117, 3128, 3515, 3607, 3675
Zero-point energy: 222.4 kcal/mol
Entropy at 298.15 K (vibrations below 60 cm^-1 counted as 60): 549.4 J/(mol K)
Rotational constants (GHz): 0.736, 0.218, 0.181